Conformers, calculated (gas phase, atoms numbered as in the SMILES, hydrogens last, ±0.4 kJ/mol):

C#CCC(=C)CO/C=C\Cl:

conformer	shape	ΔE (kJ/mol)
1	C2-C3-C4-C5 0°; C3-C4-C6-O7 55°; C4-C6-O7-C8 68°; C6-O7-C8-C9 -164°	0.00
2	C2-C3-C4-C5 120°; C3-C4-C6-O7 -54°; C4-C6-O7-C8 -70°; C6-O7-C8-C9 165°	1.77
3	C2-C3-C4-C5 -123°; C3-C4-C6-O7 55°; C4-C6-O7-C8 -165°; C6-O7-C8-C9 -171°	3.90
4	C2-C3-C4-C5 -4°; C3-C4-C6-O7 54°; C4-C6-O7-C8 -173°; C6-O7-C8-C9 180°	4.17

C#CCC(=C)CO/C=C/N(C)C:

conformer	shape	ΔE (kJ/mol)
1	C2-C3-C4-C5 -1°; C3-C4-C6-O7 40°; C4-C6-O7-C8 71°; C6-O7-C8-C9 3°; C8-C9-N10-C11 5°	0.00
2	C2-C3-C4-C5 2°; C3-C4-C6-O7 -54°; C4-C6-O7-C8 176°; C6-O7-C8-C9 6°; C8-C9-N10-C11 136°	0.45
3	C2-C3-C4-C5 -1°; C3-C4-C6-O7 56°; C4-C6-O7-C8 -178°; C6-O7-C8-C9 2°; C8-C9-N10-C11 5°	0.50
4	C2-C3-C4-C5 -121°; C3-C4-C6-O7 55°; C4-C6-O7-C8 -177°; C6-O7-C8-C9 -4°; C8-C9-N10-C11 -135°	1.49
5	C2-C3-C4-C5 -2°; C3-C4-C6-O7 180°; C4-C6-O7-C8 -179°; C6-O7-C8-C9 -4°; C8-C9-N10-C11 -5°	4.24